## Calculated bond strengths of OB(O)N1C=CNC=C1 (gas phase, 298.15 K, ±0.5 kcal/mol)

{"bond": "B-O", "radicals_formed": "[OH] + O[B]N1C=CNC=C1", "bond_dissociation_enthalpy_kcal_per_mol": 144.8}
{"bond": "C-H", "radicals_formed": "OB(O)N1C=[C]NC=C1 + [H]", "bond_dissociation_enthalpy_kcal_per_mol": 103.1}
{"bond": "C-H", "radicals_formed": "OB(O)N1[C]=CNC=C1 + [H]", "bond_dissociation_enthalpy_kcal_per_mol": 97.0}
{"bond": "B-N", "radicals_formed": "O[B]O + C1=CNC=C[N]1", "bond_dissociation_enthalpy_kcal_per_mol": 87.6}
{"bond": "O-H", "radicals_formed": "[O]B(O)N1C=CNC=C1 + [H]", "bond_dissociation_enthalpy_kcal_per_mol": 81.7}
{"bond": "N-H", "radicals_formed": "OB(O)N1C=C[N]C=C1 + [H]", "bond_dissociation_enthalpy_kcal_per_mol": 65.4}